Calculated electron affinities of radicals (isolated molecules, 298.15 K, ±0.5 kcal/mol):

radical           anion              electron affinity (kcal/mol)
CN(C)c1ncccc1[O]  CN(C)c1ncccc1[O-]  48.6